# Conformers, calculated (isolated molecules, atoms numbered as in the SMILES, hydrogens last, from a machine-learned potential, ±0.4 kJ/mol)

## C=C[C@@H]1CNCC[C@H](NC(=O)c2ncno2)[C@H]1SCSC

conformer: shape | energy above the lowest (kJ/mol)
1: C1-C2-C3-C4 -5°; C7-C8-N9-C10 151°; C8-N9-C10-O11 -8°; N9-C10-C12-N13 1°; C8-C17-S18-C19 -60°; hydrogen bond N9-H···N5 2.18 Å | 0.0
2: C1-C2-C3-C4 -4°; C7-C8-N9-C10 147°; C8-N9-C10-O11 -9°; N9-C10-C12-N13 1°; C8-C17-S18-C19 -78°; hydrogen bond N9-H···N5 2.20 Å | 0.1
3: C1-C2-C3-C4 -5°; C7-C8-N9-C10 146°; C8-N9-C10-O11 -8°; N9-C10-C12-N13 0°; C8-C17-S18-C19 -154°; hydrogen bond N9-H···N5 2.16 Å | 7.3
4: C1-C2-C3-C4 8°; C7-C8-N9-C10 148°; C8-N9-C10-O11 -3°; N9-C10-C12-N13 -4°; C8-C17-S18-C19 -82° | 9.3
5: C1-C2-C3-C4 7°; C7-C8-N9-C10 154°; C8-N9-C10-O11 -3°; N9-C10-C12-N13 -4°; C8-C17-S18-C19 -76° | 11.5

## COc1ccc(/C(C)=C/C(N)=O)cc1

1: C1-O2-C3-C4 0°; C5-C6-C7-C8 30°; C7-C9-C10-N11 174°; C9-C10-N11-H24 -11° | 0.0
2: C1-O2-C3-C4 -180°; C5-C6-C7-C8 -32°; C7-C9-C10-N11 -176°; C9-C10-N11-H24 180° | 0.6
3: C1-O2-C3-C4 -179°; C5-C6-C7-C8 141°; C7-C9-C10-N11 175°; C9-C10-N11-H24 -15° | 2.1
4: C1-O2-C3-C4 -180°; C5-C6-C7-C8 44°; C7-C9-C10-N11 -172°; C9-C10-N11-H24 172° | 2.2
5: C1-O2-C3-C4 1°; C5-C6-C7-C8 146°; C7-C9-C10-N11 40°; C9-C10-N11-H24 169° | 8.3

## CC[C@@](C)(C[Si](C)(C)C)c1ccc(P(C)C)c2cccnc12

1: C1-C2-C3-C4 71°; C2-C3-C5-Si6 169°; C3-C5-Si6-C7 -68°; C2-C3-C10-C11 122°; C12-C13-P14-C15 -103° | 0.0
2: C1-C2-C3-C4 71°; C2-C3-C5-Si6 169°; C3-C5-Si6-C7 56°; C2-C3-C10-C11 121°; C12-C13-P14-C15 54° | 2.6
3: C1-C2-C3-C4 -60°; C2-C3-C5-Si6 167°; C3-C5-Si6-C7 56°; C2-C3-C10-C11 118°; C12-C13-P14-C15 -35° | 7.8
4: C1-C2-C3-C4 -63°; C2-C3-C5-Si6 70°; C3-C5-Si6-C7 68°; C2-C3-C10-C11 0°; C12-C13-P14-C15 3° | 8.4
5: C1-C2-C3-C4 74°; C2-C3-C5-Si6 -67°; C3-C5-Si6-C7 169°; C2-C3-C10-C11 124°; C12-C13-P14-C15 0° | 11.8